# Calculated conformers (gas phase, atoms numbered as in the SMILES, hydrogens last, machine-learned potential, ±0.1 kcal/mol)

## COc1ccc(C/C(=N/O)[N+](=O)[O-])cc1

{"conformer": "1", "shape": "C1-O2-C3-C4 180°; C5-C6-C7-C8 80°; C6-C7-C8-N9 -124°; C8-N9-O10-H23 179°; C7-C8-N11-O12 67°", "relative_energy_kcal_per_mol": 0.00}
{"conformer": "2", "shape": "C1-O2-C3-C4 -179°; C5-C6-C7-C8 97°; C6-C7-C8-N9 123°; C8-N9-O10-H23 -179°; C7-C8-N11-O12 111°", "relative_energy_kcal_per_mol": 0.19}
{"conformer": "3", "shape": "C1-O2-C3-C4 -1°; C5-C6-C7-C8 72°; C6-C7-C8-N9 -123°; C8-N9-O10-H23 178°; C7-C8-N11-O12 -111°", "relative_energy_kcal_per_mol": 0.21}
{"conformer": "4", "shape": "C1-O2-C3-C4 -179°; C5-C6-C7-C8 84°; C6-C7-C8-N9 1°; C8-N9-O10-H23 -180°; C7-C8-N11-O12 90°", "relative_energy_kcal_per_mol": 1.37}

## COc1ccc(C/C(=N\O)[N+](=O)[O-])cc1

{"conformer": "1", "shape": "C1-O2-C3-C4 -180°; C5-C6-C7-C8 81°; C6-C7-C8-N9 -102°; C8-N9-O10-H23 -179°; C7-C8-N11-O12 18°", "relative_energy_kcal_per_mol": 0.00}
{"conformer": "2", "shape": "C1-O2-C3-C4 0°; C5-C6-C7-C8 -99°; C6-C7-C8-N9 -104°; C8-N9-O10-H23 -179°; C7-C8-N11-O12 -156°", "relative_energy_kcal_per_mol": 0.00}
{"conformer": "3", "shape": "C1-O2-C3-C4 179°; C5-C6-C7-C8 -98°; C6-C7-C8-N9 -103°; C8-N9-O10-H23 -179°; C7-C8-N11-O12 -159°", "relative_energy_kcal_per_mol": 0.17}
{"conformer": "4", "shape": "C1-O2-C3-C4 -179°; C5-C6-C7-C8 108°; C6-C7-C8-N9 110°; C8-N9-O10-H23 178°; C7-C8-N11-O12 156°", "relative_energy_kcal_per_mol": 0.21}